Computed bond strengths (gas phase, 298.15 K, some bonds left out, machine-learned potential, ±0.02 eV)

**OCC1CCCC1Br**

bond,radicals formed,bond dissociation enthalpy (eV)
O-H,[O]CC1CCCC1Br + [H],4.588
C-H,OCC1[CH]CCC1Br + [H],4.211
C-H,OCC1C[CH]CC1Br + [H],4.209
C-H,OCC1CCC[C]1Br + [H],4.194
C-H,O[CH]C1CCCC1Br + [H],4.144
C-O,[OH] + [CH2]C1CCCC1Br,4.135
C-H,OCC1CC[CH]C1Br + [H],4.059
C-C,[CH2]O + BrC1[CH]CCC1,3.524
C-Br,OCC1[CH]CCC1 + [Br],3.055

**CS(=O)(=O)c1cc(F)n[nH]1**

bond,radicals formed,bond dissociation enthalpy (eV)
C-F,CS(=O)(=O)c1c[c]n[nH]1 + [F],5.603
C-H,CS(=O)(=O)c1[c]c(F)n[nH]1 + [H],5.349
N-H,CS(=O)(=O)C1=CC(F)=N[N]1 + [H],4.656
C-H,[CH2]S(=O)(=O)c1cc(F)n[nH]1 + [H],4.523
C-S,C[S](=O)=O + Fc1c[c][nH]n1,3.740
C-S,[CH3] + O=[S](=O)c1cc(F)n[nH]1,3.199

**N#CCCCCCC=O**

bond,radicals formed,bond dissociation enthalpy (eV)
C-C,[C]#N + [CH2]CCCCC=O,5.271
C-H,N#CC[CH]CCCC=O + [H],4.325
C-H,N#CCC[CH]CCC=O + [H],4.309
C-H,N#CCCC[CH]CC=O + [H],4.278
C-H,N#C[CH]CCCCC=O + [H],4.004
C-C,[CH2]CC#N + [CH2]CCC=O,3.934
C-H,N#CCCCCC[C]=O + [H],3.879
C-H,N#CCCCC[CH]C=O + [H],3.878
C-C,[CH2]CCC#N + [CH2]CC=O,3.875
C-C,[CH2]CCCCC#N + [CH]=O,3.635
C-C,[CH2]C#N + [CH2]CCCC=O,3.627
C-C,[CH2]CCCC#N + [CH2]C=O,3.579

**C=CC1CCN(O)C1**

bond,radicals formed,bond dissociation enthalpy (eV)
C-H,[CH]=CC1CCN(O)C1 + [H],4.829
C-H,C=[C]C1CCN(O)C1 + [H],4.681
C-C,[CH]=C + ON1C[CH]CC1,4.271
C-H,C=CC1[CH]CN(O)C1 + [H],4.254
C-H,C=CC1C[CH]N(O)C1 + [H],4.035
C-H,C=CC1[CH]N(O)CC1 + [H],4.033
C-H,C=C[C]1CCN(O)C1 + [H],3.573
O-H,C=CC1CCN([O])C1 + [H],3.156
N-O,C=CC1CC[N]C1 + [OH],2.576

**CS(=O)(=O)c1ccc(S(C)(=O)=O)[nH]1**

bond,radicals formed,bond dissociation enthalpy (eV)
C-H,CS(=O)(=O)c1[c]cc(S(C)(=O)=O)[nH]1 + [H],5.242
C-H,[CH2]S(=O)(=O)c1ccc(S(C)(=O)=O)[nH]1 + [H],4.508
N-H,CS(=O)(=O)C1=CC=C(S(C)(=O)=O)[N]1 + [H],4.363
C-S,C[S](=O)=O + CS(=O)(=O)c1cc[c][nH]1,3.832
C-S,[CH3] + CS(=O)(=O)c1ccc([S](=O)=O)[nH]1,3.179